# Tautomers, calculated (isolated molecules, 298.15 K, ±0.02 eV)

{"tautomer_a": "CC(=O)c1ccoc1", "tautomer_b": "C=C(O)c1ccoc1", "delta_h_a_to_b_ev": 0.522, "delta_g_a_to_b_ev": 0.548}
{"tautomer_a": "CC(=O)c1cocc1-c1ccccc1", "tautomer_b": "C=C(O)c1cocc1-c1ccccc1", "delta_h_a_to_b_ev": 0.482, "delta_g_a_to_b_ev": 0.507}
{"tautomer_a": "CC(=O)c1cocc1Br", "tautomer_b": "C=C(O)c1cocc1Br", "delta_h_a_to_b_ev": 0.475, "delta_g_a_to_b_ev": 0.488}
{"tautomer_a": "CC(=O)c1cocc1C", "tautomer_b": "C=C(O)c1cocc1C", "delta_h_a_to_b_ev": 0.556, "delta_g_a_to_b_ev": 0.596}
{"tautomer_a": "CC(=O)c1cocc1C(C)(C)C", "tautomer_b": "C=C(O)c1cocc1C(C)(C)C", "delta_h_a_to_b_ev": 0.604, "delta_g_a_to_b_ev": 0.612}
{"tautomer_a": "CC(=O)c1cocc1C(C)C", "tautomer_b": "C=C(O)c1cocc1C(C)C", "delta_h_a_to_b_ev": 0.597, "delta_g_a_to_b_ev": 0.616}
{"tautomer_a": "CC(=O)c1cocc1C(F)(F)F", "tautomer_b": "C=C(O)c1cocc1C(F)(F)F", "delta_h_a_to_b_ev": 0.463, "delta_g_a_to_b_ev": 0.482}
{"tautomer_a": "CC(=O)c1cocc1C1CC1", "tautomer_b": "C=C(O)c1cocc1C1CC1", "delta_h_a_to_b_ev": 0.516, "delta_g_a_to_b_ev": 0.557}